# Geometry (calculated, gas phase, Å, at the energy minimum)

## O=C[C@@H]1C=COC1, C5H6O2

Rotational constants (GHz): 5.354, 2.285, 1.939

13
O=C[C@@H]1C=COC1 C5H6O2
H -2.657 0.796 0.004
C -0.132 -1.167 0.539
H 1.017 -0.672 -1.259
C -0.649 0.668 -0.843
H 1.932 1.546 -0.373
H -0.291 -2.132 0.061
O -1.432 -0.619 0.860
H 0.423 -1.286 1.464
H -0.645 1.426 -1.607
C 0.533 -0.173 -0.417
O 1.995 0.543 1.365
C 1.575 0.705 0.248
C -1.670 0.366 -0.042

## O=[N+]([O-])[C@@H]1C=COC1, C4H5NO3

Rotational constants (GHz): 4.480, 1.693, 1.487

13
O=[N+]([O-])[C@@H]1C=COC1 C4H5NO3
C -1.638 0.062 -0.486
O 2.420 -0.430 -1.130
O 1.636 1.493 -0.501
H -0.427 -0.191 2.100
H 0.968 -1.350 0.564
C -0.606 -0.714 -0.823
H -2.585 0.191 -0.983
O -1.477 0.796 0.638
N 1.620 0.275 -0.537
H -0.530 -1.359 -1.679
C 0.489 -0.462 0.166
H 0.344 1.292 1.462
C -0.216 0.398 1.209